# Computed conformers of CC(C)[C@@H]1OC(F)(F)C[C@H](N(C)CC(F)F)[C@H]1F (isolated molecules, atoms numbered as in the SMILES, hydrogens last, ±0.1 kcal/mol)

conformer: shape | ΔE (kcal/mol)
1: C1-C2-C4-O5 58°; C9-C10-N11-C12 76°; C10-N11-C13-C14 -141°; N11-C13-C14-F15 -69°; C2 on C4 equatorial; F7 on C6 axial; F8 on C6 equatorial; N11 on C10 equatorial; F18 on C17 equatorial | 0.00
2: C1-C2-C4-O5 -163°; C9-C10-N11-C12 -74°; C10-N11-C13-C14 -140°; N11-C13-C14-F15 -68°; C2 on C4 equatorial; F7 on C6 axial; F8 on C6 equatorial; N11 on C10 equatorial; F18 on C17 equatorial | 0.12
3: C1-C2-C4-O5 -65°; C9-C10-N11-C12 -82°; C10-N11-C13-C14 75°; N11-C13-C14-F15 -179°; C2 on C4 equatorial; F7 on C6 equatorial; F8 on C6 axial; N11 on C10 equatorial; F18 on C17 equatorial | 0.26
4: C1-C2-C4-O5 175°; C9-C10-N11-C12 -75°; C10-N11-C13-C14 -139°; N11-C13-C14-F15 174°; C2 on C4 equatorial; F7 on C6 axial; F8 on C6 equatorial; N11 on C10 equatorial; F18 on C17 equatorial | 0.39
5: C1-C2-C4-O5 -66°; C9-C10-N11-C12 -178°; C10-N11-C13-C14 68°; N11-C13-C14-F15 -69°; C2 on C4 equatorial; F7 on C6 equatorial; F8 on C6 axial; N11 on C10 equatorial; F18 on C17 equatorial | 1.57